# Computed bond dissociation enthalpy by substituent (gas phase, 298.15 K, from a machine-learned potential, ±0.7 kcal/mol)

substituent,molecule,product,bond dissociation enthalpy (kcal/mol)
methoxycarbonyl,COC(=O)COc1cccc(-c2ccccc2)c1,COC(=O)COc1[c]c(-c2ccccc2)ccc1 + [H],112.0
bromo,BrCOc1cccc(-c2ccccc2)c1,BrCOc1[c]c(-c2ccccc2)ccc1 + [H],112.4
aminomethyl,NCCOc1cccc(-c2ccccc2)c1,NCCOc1[c]c(-c2ccccc2)ccc1 + [H],112.4
H,COc1cccc(-c2ccccc2)c1,COc1[c]c(-c2ccccc2)ccc1 + [H],112.5
acetoxy,CC(=O)OCOc1cccc(-c2ccccc2)c1,CC(=O)OCOc1[c]c(-c2ccccc2)ccc1 + [H],112.9

substituent,molecule,product,bond dissociation enthalpy (kcal/mol)
H,CC(=O)N(C)Cc1ccco1,CC(=O)N(C)[CH]c1ccco1 + [H],82.7
difluoromethyl,CN(Cc1ccco1)C(=O)CC(F)F,CN([CH]c1ccco1)C(=O)CC(F)F + [H],83.1
oxiranyl,CN(Cc1ccco1)C(=O)CC1CO1,CN([CH]c1ccco1)C(=O)CC1CO1 + [H],83.6
ethyl,CCCC(=O)N(C)Cc1ccco1,CCCC(=O)N(C)[CH]c1ccco1 + [H],83.6
4-chlorophenyl,CN(Cc1ccco1)C(=O)Cc1ccc(Cl)cc1,CN([CH]c1ccco1)C(=O)Cc1ccc(Cl)cc1 + [H],83.9

substituent,molecule,product,bond dissociation enthalpy (kcal/mol)
silyl,OC([SiH3])Cc1ccc(F)cc1,[O]C([SiH3])Cc1ccc(F)cc1 + [H],97.2
4-cyanophenyl,N#Cc1ccc(C(O)Cc2ccc(F)cc2)cc1,N#Cc1ccc(C([O])Cc2ccc(F)cc2)cc1 + [H],106.4
fluoromethyl,OC(CF)Cc1ccc(F)cc1,[O]C(CF)Cc1ccc(F)cc1 + [H],107.5
acetamido,CC(=O)NC(O)Cc1ccc(F)cc1,CC(=O)NC([O])Cc1ccc(F)cc1 + [H],108.2
methoxycarbonyl,COC(=O)C(O)Cc1ccc(F)cc1,COC(=O)C([O])Cc1ccc(F)cc1 + [H],110.5